Heats of reaction, computed (isolated molecules, 298.15 K, from a machine-learned potential, ±3 kJ/mol):

reaction	heat of reaction (kJ/mol)
C#CC1CCC(C(C)C)CC1 + chlorine, ClCl → C#CC1CCC(Cl)(C(C)C)CC1 + hydrogen chloride, Cl	-142.4
C#CC1CCC(C(N)=O)CC1 + water, O → C#CC1CCC(C(=O)O)CC1 + ammonia, N	2.9
C#CC1CCC(CC)CC1 + chlorine, ClCl → C#CC1CCC(CC)CC1Cl + hydrogen chloride, Cl	-128.2
C#CC1CCC(N)CC1 + chlorine, ClCl → C#CC1CCC(N)(Cl)CC1 + hydrogen chloride, Cl	-158.4
C#CC1CCC(NC(C)=O)CC1 + chlorine, ClCl → C#CC1CCC(NC(=O)CCl)CC1 + hydrogen chloride, Cl	-113.7
C#CC1CCC([N+](=O)[O-])CC1 + methane, C → acetylene, C#C + CC1CCC([N+](=O)[O-])CC1	25.3